# Computed geometry and vibrations (gas phase, Å, at the energy minimum)

## COC(=O)[C@H](C)O[C@H]1C[C@@]2(C)NCO[C@H]3CC[C@H](Cl)S[C@]312, C14H22ClNO4S

43
COC(=O)[C@H](C)O[C@H]1C[C@@]2(C)NCO[C@H]3CC[C@H](Cl)S[C@]312
H 2.597 1.935 0.903
C -1.225 -0.167 3.177
H 1.752 4.067 -1.097
H 0.502 -1.227 2.438
C -0.069 1.951 -1.161
O -1.929 -2.275 0.689
H -1.566 -4.766 1.485
H 0.185 2.395 -2.137
H -0.646 0.700 3.486
C -1.267 -2.148 1.686
H -1.757 -4.908 3.255
H -1.388 -0.815 4.035
H 1.920 -1.733 -0.867
O -1.441 1.626 -1.166
O -1.157 -3.086 2.635
N -1.074 -0.611 -1.923
H 0.013 2.502 0.897
H 0.686 -1.716 -3.614
C 0.982 -0.736 -3.243
H 0.270 -2.285 -0.477
C 1.608 3.537 -0.155
C -1.709 0.649 -2.165
O -0.353 -0.030 0.985
H -0.531 3.782 -0.180
C 0.387 -0.535 -1.868
H 1.697 -0.083 0.892
C -0.480 -0.904 2.076
S 2.535 1.223 -1.391
C 2.655 2.445 -0.057
H -1.386 1.038 -3.137
H -2.787 0.514 -2.167
C 0.888 -1.422 -0.715
H -2.185 0.176 2.795
H 2.070 -0.678 -3.223
C 0.831 -0.197 0.233
C 0.191 2.972 -0.072
Cl 4.296 3.141 -0.143
H -1.441 -1.003 -1.063
C 0.828 0.720 -1.027
H -2.971 -4.034 2.277
H 0.613 0.015 -3.942
H 1.777 4.247 0.656
C -1.918 -4.277 2.389

Harmonic vibrations (cm^-1): 23, 36, 52, 83, 85, 108, 135, 147, 154, 157, 179, 187, 215, 220, 234, 241, 249, 261, 285, 304, 317, 333, 341, 376, 398, 404, 412, 445, 456, 498, 510, 524, 540, 618, 680, 684, 708, 737, 761, 792, 798, 852, 863, 876, 890, 916, 926, 940, 970, 986, 994, 1017, 1022, 1032, 1045, 1059, 1084, 1096, 1124, 1136, 1140, 1154, 1173, 1176, 1186, 1193, 1206, 1214, 1215, 1218, 1246, 1247, 1252, 1268, 1293, 1297, 1316, 1333, 1338, 1350, 1366, 1374, 1384, 1402, 1406, 1412, 1417, 1422, 1472, 1479, 1486, 1490, 1495, 1497, 1498, 1502, 1507, 1508, 1508, 1566, 1799, 2941, 3004, 3017, 3020, 3035, 3045, 3053, 3054, 3067, 3075, 3080, 3096, 3108, 3111, 3122, 3136, 3139, 3145, 3147, 3151, 3183, 3506
Zero-point energy: 225.2 kcal/mol
Entropy at 298.15 K (vibrations below 60 cm^-1 counted as 60): 621.1 J/(mol K)
Rotational constants (GHz): 0.433, 0.172, 0.156

## COC(=O)[C@H](C)O[C@H]1S[C@@H](C)[C@@H](N(C)CC(C)C)[C@H]1C(=O)O, C15H27NO5S

49
COC(=O)[C@H](C)O[C@H]1S[C@@H](C)[C@@H](N(C)CC(C)C)[C@H]1C(=O)O
H 2.356 1.786 2.236
H -1.700 -3.929 -2.381
H -1.491 1.652 3.238
C 2.145 -0.355 1.916
C -0.065 1.664 1.082
H -3.016 -3.173 -3.319
C -1.323 2.385 0.591
C -0.697 0.910 3.283
H 0.952 -2.574 1.193
C -0.944 3.808 0.191
H -1.064 0.059 3.853
H -2.037 2.445 1.416
H 2.148 0.680 -2.801
H -1.553 -3.778 -4.151
S 2.647 -0.346 0.154
O -1.170 -3.143 -0.116
H 1.476 -2.117 -1.000
O 0.664 -2.922 -3.161
O -1.971 -1.380 0.973
H -1.335 1.684 -1.447
H 2.600 -1.247 2.351
C -0.062 -1.972 -2.999
H 0.532 2.380 1.658
C -1.945 -3.322 -3.246
C 1.818 -0.301 -3.134
H -1.555 -0.551 1.355
H 3.787 0.839 2.613
C 0.423 -0.577 -2.620
H 0.427 -1.128 2.904
H 0.154 1.353 3.810
H 2.523 -1.056 -2.791
H -0.288 0.148 -3.011
H -0.186 3.792 -0.594
C 2.699 0.848 2.660
H 2.414 0.808 3.712
C -0.983 -2.135 0.517
C 0.435 -1.676 0.847
O -1.389 -2.008 -3.076
H -0.543 4.370 1.035
H -2.249 0.645 -0.363
C 1.162 -1.245 -0.429
H 0.527 1.355 0.224
C 0.627 -0.624 1.956
O 0.303 -0.437 -1.201
H -1.810 4.344 -0.195
H -2.913 2.203 -0.854
H 1.816 -0.326 -4.223
N -0.350 0.487 1.924
C -1.997 1.680 -0.580

Harmonic vibrations (cm^-1): 30, 35, 40, 52, 65, 82, 97, 102, 114, 134, 145, 152, 163, 179, 191, 207, 215, 220, 233, 235, 245, 258, 267, 274, 291, 316, 330, 346, 366, 380, 390, 399, 418, 420, 437, 464, 520, 570, 643, 652, 662, 668, 699, 761, 796, 805, 830, 856, 868, 879, 912, 927, 938, 944, 973, 982, 988, 1000, 1018, 1023, 1052, 1063, 1075, 1097, 1108, 1140, 1145, 1147, 1163, 1171, 1180, 1189, 1205, 1210, 1217, 1221, 1241, 1261, 1268, 1283, 1300, 1323, 1328, 1339, 1345, 1377, 1380, 1389, 1403, 1408, 1412, 1416, 1418, 1425, 1430, 1438, 1468, 1480, 1488, 1490, 1494, 1496, 1498, 1502, 1505, 1508, 1509, 1511, 1513, 1517, 1521, 1552, 1787, 1814, 2970, 3002, 3015, 3025, 3028, 3032, 3038, 3047, 3050, 3051, 3066, 3071, 3097, 3097, 3101, 3106, 3106, 3112, 3113, 3132, 3136, 3138, 3143, 3145, 3160, 3163, 3187
Zero-point energy: 264.1 kcal/mol
Entropy at 298.15 K (vibrations below 60 cm^-1 counted as 60): 690.1 J/(mol K)
Rotational constants (GHz): 0.358, 0.209, 0.195

## COC(=O)[C@H](C)Oc1cccc([C@H](O)[C@@H]2C[C@@H]3C[C@@H]3C2)c1, C17H22O4

43
COC(=O)[C@H](C)Oc1cccc([C@H](O)[C@@H]2C[C@@H]3C[C@@H]3C2)c1
C 1.953 -2.204 1.453
H 1.532 -1.205 1.570
H 0.188 -2.116 -2.686
H -3.396 -1.359 0.524
O -0.781 2.389 0.482
C 3.961 -3.086 0.360
C -0.158 -1.059 -0.425
C -2.962 3.348 -0.088
C -1.059 1.065 0.296
C 1.529 -2.862 0.119
C -2.287 0.470 0.562
H -0.456 4.510 1.938
O 0.609 -2.688 -2.041
H -3.066 3.253 -3.288
C 4.183 -1.599 0.305
H -0.789 4.977 0.264
O -4.105 3.555 0.231
C -3.563 3.380 -2.333
C -1.231 4.590 1.180
O -2.532 3.256 -1.345
H 3.619 -1.009 -0.402
H 4.829 -3.715 0.495
H 2.858 -3.594 -1.459
H -3.124 1.036 0.943
H 5.190 -1.248 0.474
C 1.002 -1.882 -0.931
C -1.394 -1.661 -0.166
C -1.831 3.222 0.924
H 1.798 -1.199 -1.241
H 0.701 -3.550 0.295
C 2.764 -3.651 -0.375
C -0.002 0.300 -0.199
H -4.032 4.358 -2.267
H 0.941 0.793 -0.399
C 3.467 -2.208 1.479
C -2.440 -0.897 0.322
H -1.526 -2.717 -0.359
H 2.655 -4.705 -0.118
H -4.316 2.611 -2.184
H -2.278 2.827 1.839
H 3.967 -2.196 2.436
H 1.582 -2.803 2.286
H -2.002 5.275 1.527

Harmonic vibrations (cm^-1): 22, 22, 30, 45, 55, 89, 112, 117, 134, 155, 184, 193, 210, 230, 237, 263, 268, 292, 302, 316, 340, 349, 363, 376, 412, 459, 492, 561, 611, 617, 643, 654, 677, 716, 739, 761, 765, 795, 799, 825, 837, 851, 881, 895, 899, 904, 908, 964, 972, 988, 991, 1001, 1012, 1022, 1041, 1049, 1080, 1086, 1096, 1111, 1116, 1120, 1133, 1135, 1167, 1184, 1186, 1194, 1196, 1213, 1219, 1222, 1257, 1287, 1302, 1311, 1328, 1331, 1340, 1344, 1350, 1356, 1364, 1371, 1371, 1408, 1412, 1419, 1479, 1490, 1496, 1497, 1499, 1499, 1506, 1510, 1511, 1524, 1634, 1661, 1792, 3019, 3046, 3050, 3056, 3060, 3065, 3067, 3089, 3099, 3144, 3145, 3148, 3150, 3177, 3182, 3184, 3185, 3187, 3202, 3211, 3230, 3834
Zero-point energy: 228.8 kcal/mol
Entropy at 298.15 K (vibrations below 60 cm^-1 counted as 60): 615.9 J/(mol K)
Rotational constants (GHz): 0.674, 0.139, 0.129

## COC(=O)[C@H](C)Oc1nsnc1OC, C7H10N2O4S

24
COC(=O)[C@H](C)Oc1nsnc1OC
N -0.777 1.647 -0.343
O -0.456 0.003 2.974
C 0.449 0.519 3.959
C -0.378 0.585 -0.979
C 0.192 0.858 -2.274
N 0.208 2.124 -2.583
H -0.198 -2.791 0.950
C 0.096 -0.196 1.771
H -1.864 -0.223 0.939
O -0.472 -0.667 -0.520
O 1.246 0.018 1.502
H 1.273 -0.172 4.112
O 0.645 -0.129 -3.044
H 2.029 0.981 -4.119
H 0.442 0.799 -4.889
H -1.877 -2.659 0.405
C -0.935 -0.781 0.819
C 1.200 0.298 -4.290
H 0.842 1.479 3.636
H -1.481 -2.399 2.113
H 1.541 -0.605 -4.781
C -1.136 -2.257 1.091
S -0.453 2.940 -1.313
H -0.137 0.627 4.864

Harmonic vibrations (cm^-1): 27, 39, 70, 107, 118, 131, 155, 174, 191, 206, 230, 248, 276, 304, 343, 369, 376, 472, 542, 593, 624, 654, 689, 755, 761, 791, 862, 894, 911, 962, 1025, 1057, 1080, 1142, 1170, 1186, 1187, 1218, 1221, 1248, 1288, 1348, 1395, 1415, 1434, 1464, 1479, 1496, 1497, 1499, 1508, 1509, 1510, 1563, 1599, 1818, 3055, 3058, 3068, 3085, 3134, 3145, 3151, 3151, 3178, 3184
Zero-point energy: 113.6 kcal/mol
Entropy at 298.15 K (vibrations below 60 cm^-1 counted as 60): 505.2 J/(mol K)
Rotational constants (GHz): 1.061, 0.384, 0.322

## COC(=O)[C@H](C)c1ccc(Cl)c(/C=N/O)n1, C10H11ClN2O3

27
COC(=O)[C@H](C)c1ccc(Cl)c(/C=N/O)n1
C -0.284 2.707 -0.918
H -1.793 0.935 1.229
H 1.030 -2.327 -2.540
C -1.664 -2.051 -0.357
H 1.328 1.339 3.719
H 0.178 -5.380 -3.341
C -0.303 0.309 -0.197
H 3.060 1.171 3.314
C 2.141 1.702 3.096
N -0.270 -3.907 -2.302
C 0.145 -2.725 -2.052
H -1.230 2.913 -0.422
Cl -2.545 -3.527 -0.427
C 0.742 2.004 1.254
H 2.265 2.770 3.257
O 0.026 2.708 1.922
H -3.029 -1.236 1.069
O 1.864 1.437 1.715
H -0.480 2.392 -1.941
H 1.428 1.403 -0.664
C -0.507 -1.812 -1.107
N 0.147 -0.640 -1.011
C -1.453 0.143 0.576
C -2.135 -1.055 0.490
O 0.569 -4.509 -3.241
H 0.295 3.628 -0.939
C 0.475 1.607 -0.182

Harmonic vibrations (cm^-1): 16, 21, 44, 64, 103, 122, 139, 155, 174, 189, 215, 228, 246, 291, 319, 335, 353, 363, 418, 433, 463, 474, 541, 636, 653, 675, 715, 775, 793, 827, 862, 879, 951, 971, 992, 994, 1006, 1035, 1079, 1102, 1131, 1164, 1185, 1210, 1223, 1234, 1263, 1290, 1290, 1324, 1381, 1396, 1414, 1462, 1479, 1485, 1497, 1501, 1505, 1508, 1604, 1621, 1673, 1788, 3050, 3066, 3109, 3132, 3141, 3145, 3149, 3183, 3196, 3213, 3837
Zero-point energy: 127.9 kcal/mol
Entropy at 298.15 K (vibrations below 60 cm^-1 counted as 60): 540.8 J/(mol K)
Rotational constants (GHz): 0.842, 0.229, 0.212